Computed acidities (isolated molecules, 298.15 K, ±0.5 kcal/mol)

CNc1conn1:

ion formed,atom,deprotonation enthalpy (kcal/mol)
C[N-]c1conn1,N,359.3

O=C(O)C1=CCC1:

ion formed,atom,deprotonation enthalpy (kcal/mol)
O=C([O-])C1=CCC1,O,343.6

CC(CS)CC(N)=O:

ion formed,atom,deprotonation enthalpy (kcal/mol)
CC(C[S-])CC(N)=O,S,339.0
CC(CS)CC([NH-])=O,N,356.8
CC([CH-]C(N)=O)CS,C,367.8

[N-]=[N+]=CCCC(=O)O:

ion formed,atom,deprotonation enthalpy (kcal/mol)
[N-]=[N+]=CCCC(=O)[O-],O,339.4
[N-]=[N+]=CC[CH-]C(=O)O,C,361.7

CC(CC=O)N[N+](=O)[O-]:

ion formed,atom,deprotonation enthalpy (kcal/mol)
CC(CC=O)[N-][N+](=O)[O-],N,335.1
CC([CH-]C=O)N[N+](=O)[O-],C,342.6

C=Cc1cc(O)n[nH]1:

ion formed,atom,deprotonation enthalpy (kcal/mol)
C=Cc1cc(O)n[n-]1,N,346.8
C=Cc1cc([O-])n[nH]1,O,353.0

NNc1nc[nH]n1:

ion formed,atom,deprotonation enthalpy (kcal/mol)
NNc1nc[n-]n1,N,342.5
[NH-]Nc1nc[nH]n1,N,389.6